Calculated positions (bohr) and forces (hartree/bohr, ±0.00018), one bond to hydrogen stretched or pressed. Atoms in the order of the SMILES, hydrogens last

molecule                 bond    relaxed length (bohr)  length (bohr)  force on H, away from its neighbour (hartree/bohr)  energy above the relaxed shape (hartree)
CC[C@@H](N)Cc1ccc(C)cc1  C1–H14  2.058                  2.264          -0.0514                                             0.0059

# CC[C@@H](N)Cc1ccc(C)cc1

29
positions, forces
C 5.364 -0.562 6.184 0.0123 -0.0195 0.0396
C 3.100 -1.945 5.072 0.0003 -0.0011 0.0019
C 2.029 -0.679 2.724 0.0002 0.0010 -0.0005
N 3.949 -0.603 0.739 0.0000 -0.0003 0.0002
C -0.262 -2.134 1.736 0.0004 -0.0003 -0.0001
C -1.486 -0.868 -0.494 0.0001 -0.0003 0.0004
C -1.049 -1.696 -2.955 0.0002 -0.0002 -0.0005
C -2.112 -0.447 -5.012 0.0001 -0.0001 0.0005
C -3.648 1.664 -4.672 -0.0001 0.0000 -0.0011
C -4.842 2.978 -6.889 -0.0001 0.0002 0.0004
C -4.086 2.492 -2.209 0.0001 -0.0001 0.0008
C -3.025 1.246 -0.156 -0.0002 0.0004 -0.0001
H 4.915 1.417 6.547 0.0003 -0.0005 0.0019
H 6.004 -1.496 8.144 -0.0140 0.0215 -0.0446
H 6.984 -0.631 4.914 0.0007 -0.0009 0.0017
H 3.628 -3.878 4.581 0.0001 -0.0001 0.0000
H 1.599 -2.056 6.486 0.0001 0.0000 -0.0003
H 1.383 1.227 3.257 0.0001 -0.0001 0.0000
H 3.208 0.164 -0.850 0.0001 0.0001 0.0000
H 5.405 0.520 1.259 0.0000 0.0001 -0.0001
H -1.630 -2.318 3.270 -0.0001 0.0000 0.0001
H 0.364 -4.030 1.215 -0.0003 0.0002 0.0000
H 0.144 -3.330 -3.265 -0.0001 0.0002 0.0001
H -1.739 -1.124 -6.905 0.0000 0.0000 -0.0001
H -5.062 4.992 -6.526 0.0000 -0.0002 0.0000
H -6.714 2.208 -7.282 0.0001 0.0000 0.0001
H -3.704 2.751 -8.587 0.0001 -0.0001 -0.0001
H -5.270 4.130 -1.893 -0.0001 0.0001 -0.0001
H -3.394 1.926 1.740 -0.0001 0.0000 0.0000